# Heats of reaction, calculated (gas phase, 298.15 K, ±0.5 to 1.3 kcal/mol)

reaction                                                                                                                        heat of reaction (kcal/mol)
CC12CCC1SCO2 + ClCl -> CC12OCSC1CC2Cl + Cl                                                                                      -29.6
CC12CCC1SCO2 + [H][H] -> CCC1SCOC1C                                                                                             -29.5
CC12CCC1SCO2 + [H][H] -> CCC1(C)CSCO1                                                                                           -30.2
CC12CCC1SCO2 + ClCl -> ClCC12CCC1SCO2 + Cl                                                                                      -27.8
CC12CCCC1CCC2 + ClCl -> CC12CCCC1(Cl)CCC2 + Cl                                                                                  -32.2
CC12CCCC1CCC2 + ClCl -> CC12CCCC1C(Cl)CC2 + Cl                                                                                  -32.3
CC12CCCSC1CCCC2([Si](C)(C)C)S(=O)(=O)Nc1cnsn1 + ClCl -> CC12CCCSC1CCCC2([Si](C)(C)C)S(=O)(=O)Nc1nsnc1Cl + Cl                    -23.8
CC12CCCSC1CCCC2([Si](C)(C)C)S(=O)(=O)Nc1cnsn1 + OO -> CC12CCCS(=O)C1CCCC2([Si](C)(C)C)S(=O)(=O)Nc1cnsn1 + O                     -47.7
CC12CCCSC1CCCC2([Si](C)(C)C)S(=O)(=O)Nc1cnsn1 + ClCl -> CC12CCCSC1CC(Cl)CC2([Si](C)(C)C)S(=O)(=O)Nc1cnsn1 + Cl                  -30.3
CC12CCCSC1CCCC2([Si](C)(C)C)S(=O)(=O)Nc1cnsn1 + O[N+](=O)[O-] -> CC12CCCSC1CCCC2([Si](C)(C)C)S(=O)(=O)Nc1nsnc1[N+](=O)[O-] + O  -20.4